A relaxed molecule: computed positions (Å); atoms in the order of the SMILES, hydrogens last

{"atoms": ["C", "C", "C", "C", "C", "F", "H", "H", "H", "H", "H", "H", "H"],
 "positions": [[0.16, 1.033, -1.549], [0.006, 0.213, -0.498], [-0.566, -1.165, -0.662], [0.405, 0.688, 0.825], [0.34, 0.058, 1.997], [-0.135, -1.189, 2.145], [-0.121, 0.723, -2.544], [0.572, 2.026, -1.43], [0.137, -1.923, -0.319], [-0.8, -1.352, -1.707], [-1.473, -1.285, -0.071], [0.814, 1.689, 0.881], [0.66, 0.484, 2.934]]}

SMILES: C=C(C)/C=C\F